Computed positions (Å), displacements from the relaxed shape (Å), forces (eV/Å, ±0.009) and work on the way back, half of force times distance (eV), a distorted molecule. Atoms in the order of the SMILES, hydrogens last

# O=C(O)CCC(=O)/C=C(\O)B(O)O

atom x y z dx dy dz Fx Fy Fz work
O1 -2.78 -2.92 -1.04 0.02 0.00 -0.06 -5.63 -0.55 2.46 0.13
C2 -1.71 -2.81 -1.42 -0.02 0.01 0.01 4.97 -0.03 -3.42 0.07
O3 -1.33 -3.42 -2.62 -0.02 0.00 -0.05 2.62 2.07 1.88 0.07
C4 -0.63 -1.97 -0.85 -0.03 0.00 0.01 1.53 0.20 -0.63 0.03
C5 -0.59 -0.59 -1.55 0.02 -0.01 -0.03 -1.22 0.05 1.89 0.04
C6 0.44 0.29 -0.90 0.00 0.00 -0.01 0.59 0.08 0.55 0.00
O7 1.55 0.46 -1.40 0.01 0.02 0.04 0.01 -0.31 -0.82 0.02
C8 0.17 0.89 0.38 0.02 -0.01 -0.02 -1.83 -0.38 0.09 0.02
C9 1.06 1.65 1.02 -0.01 -0.01 -0.03 1.65 0.64 0.72 0.02
O10 2.31 1.88 0.53 0.01 0.00 -0.02 -0.60 0.16 0.40 0.01
B11 0.84 2.34 2.45 0.01 -0.01 0.01 -0.11 -0.27 -1.12 0.00
O12 1.80 3.08 3.00 -0.02 0.00 -0.01 2.15 0.39 -0.85 0.02
O13 -0.36 2.21 3.03 0.01 0.01 -0.02 -0.89 0.53 1.80 0.02
H14 -2.06 -3.89 -2.88 0.02 0.02 0.01 -2.51 -1.63 -1.03 0.05
H15 0.35 -2.44 -1.04 -0.02 0.00 -0.01 -0.24 -0.11 0.12 0.00
H16 -0.76 -1.88 0.21 0.01 0.00 0.00 -0.23 0.13 0.39 0.00
H17 -0.40 -0.69 -2.57 -0.01 -0.02 0.01 0.31 -0.15 -1.50 0.01
H18 -1.58 -0.14 -1.37 0.02 -0.01 0.02 0.24 0.08 -0.30 0.00
H19 -0.81 0.78 0.87 0.01 0.01 0.02 0.42 -0.05 -0.33 0.00
H20 2.34 1.41 -0.34 0.00 0.00 -0.02 0.02 -0.06 -0.02 0.00
H21 2.60 3.10 2.40 0.00 0.00 -0.05 -1.33 -0.03 1.08 0.03
H22 -0.40 2.69 3.90 0.01 0.03 0.01 0.08 -0.76 -1.39 0.02

Sum of the work: 0.55 eV. Energy above the relaxed shape: 0.54 eV